# Vibrations, computed (isolated molecules, harmonic)

## CO[C@H](O)C(C)=O, C4H8O3

Frequencies (harmonic, cm-1): 59, 111, 119, 185, 203, 294, 372, 390, 479, 551, 583, 666, 846, 978, 988, 1062, 1141, 1145, 1186, 1217, 1225, 1309, 1384, 1399, 1468, 1477, 1480, 1485, 1497, 1523, 1786, 2996, 3016, 3053, 3104, 3127, 3158, 3170, 3705
Zero-point energy: 3.344 eV
Entropy at 298.15 K (vibrations below 60 cm^-1 counted as 60): 372.7 J/(mol K)
Rotational constants (GHz): 4.300, 2.039, 1.507

## COCC(=O)[C@H](O)CC#N, C6H9NO3

Frequencies (harmonic, cm-1): 33, 71, 82, 94, 133, 158, 230, 238, 332, 349, 371, 382, 444, 482, 532, 642, 703, 786, 891, 919, 1015, 1029, 1040, 1138, 1157, 1188, 1213, 1222, 1240, 1262, 1293, 1330, 1372, 1400, 1447, 1471, 1479, 1497, 1502, 1519, 1779, 2297, 2984, 3009, 3045, 3052, 3072, 3086, 3140, 3154, 3706
Zero-point energy: 4.092 eV
Entropy at 298.15 K (vibrations below 60 cm^-1 counted as 60): 436.5 J/(mol K)
Rotational constants (GHz): 1.677, 0.976, 0.827

## COCC(=O)[C@H](O)Cc1ccccc1, C11H14O3

Frequencies (harmonic, cm-1): 26, 49, 77, 84, 112, 122, 153, 190, 238, 284, 324, 333, 350, 380, 412, 437, 477, 496, 594, 622, 628, 669, 712, 750, 786, 843, 863, 927, 942, 990, 1005, 1011, 1018, 1021, 1045, 1050, 1101, 1116, 1157, 1170, 1179, 1191, 1200, 1208, 1232, 1240, 1259, 1288, 1330, 1340, 1355, 1374, 1399, 1453, 1474, 1486, 1492, 1494, 1500, 1514, 1533, 1631, 1653, 1765, 2986, 3004, 3044, 3046, 3069, 3086, 3103, 3148, 3165, 3171, 3185, 3194, 3206, 3730
Zero-point energy: 6.341 eV
Entropy at 298.15 K (vibrations below 60 cm^-1 counted as 60): 488.0 J/(mol K)
Rotational constants (GHz): 1.069, 0.524, 0.445

## COCC(=O)[C@H](O)OC(F)(F)F, C5H7F3O4

Frequencies (harmonic, cm-1): 24, 36, 74, 83, 95, 154, 166, 205, 232, 323, 326, 388, 429, 479, 502, 534, 549, 634, 647, 673, 715, 870, 878, 1015, 1029, 1037, 1158, 1164, 1188, 1207, 1212, 1238, 1255, 1273, 1299, 1338, 1401, 1405, 1475, 1477, 1496, 1502, 1517, 1798, 2989, 3008, 3052, 3071, 3137, 3156, 3715
Zero-point energy: 3.635 eV
Entropy at 298.15 K (vibrations below 60 cm^-1 counted as 60): 465.8 J/(mol K)
Rotational constants (GHz): 1.146, 0.744, 0.523

## COCC(=O)[C@H](O)c1ccccc1, C10H12O3

Frequencies (harmonic, cm-1): 27, 47, 74, 93, 101, 156, 206, 227, 247, 324, 337, 403, 411, 438, 472, 510, 563, 624, 629, 693, 710, 766, 824, 861, 873, 935, 990, 1007, 1014, 1017, 1019, 1048, 1095, 1129, 1159, 1173, 1187, 1196, 1207, 1219, 1237, 1245, 1285, 1315, 1346, 1375, 1401, 1430, 1476, 1489, 1496, 1502, 1516, 1531, 1635, 1651, 1771, 2982, 3003, 3054, 3055, 3066, 3146, 3180, 3186, 3194, 3200, 3208, 3708
Zero-point energy: 5.560 eV
Entropy at 298.15 K (vibrations below 60 cm^-1 counted as 60): 467.2 J/(mol K)
Rotational constants (GHz): 1.011, 0.688, 0.485

## COC[C@H](O)C(=O)CBr, C5H9BrO3

Frequencies (harmonic, cm-1): 32, 71, 78, 112, 133, 169, 234, 265, 345, 355, 397, 435, 481, 599, 678, 706, 829, 905, 931, 1001, 1068, 1103, 1165, 1175, 1191, 1210, 1233, 1238, 1268, 1314, 1370, 1414, 1446, 1465, 1481, 1501, 1509, 1524, 1770, 2987, 3000, 3028, 3048, 3061, 3113, 3146, 3195, 3731
Zero-point energy: 3.875 eV
Entropy at 298.15 K (vibrations below 60 cm^-1 counted as 60): 435.8 J/(mol K)
Rotational constants (GHz): 1.555, 0.632, 0.539